## Geometry (calculated, isolated molecules, Å, at the energy minimum)

27
C12H13NS
C 0.363 2.737 -1.427
C 0.827 -1.427 -0.377
C -0.060 0.795 0.096
C -3.014 0.024 1.731
H 1.574 4.302 -1.951
H -0.789 -2.835 2.854
C 0.512 1.289 -1.050
C 0.445 -3.278 1.132
H -3.448 -0.957 1.562
N 1.676 3.336 -1.671
C 1.004 -2.784 -0.017
C 1.256 0.421 -1.888
H -0.204 2.809 -2.358
H -3.709 0.634 2.305
S -1.509 -0.117 2.724
H 1.591 -3.422 -0.664
H 1.985 -1.558 -2.192
H 1.715 0.826 -2.779
H -0.220 3.243 -0.652
H -0.607 1.457 0.755
H 0.586 -4.314 1.407
C 1.409 -0.896 -1.557
H -2.809 0.510 0.780
C -0.528 -1.116 1.637
C -0.331 -2.440 1.958
H 2.218 3.331 -0.816
C 0.067 -0.569 0.460
SMILES: CSc1cccc2ccc(CN)cc12

43
C12H23FN3O3P
N 0.353 -1.266 -0.563
H -2.173 1.059 3.474
C 3.195 0.295 -1.043
O -2.889 -0.308 -0.882
C 2.001 0.619 -1.921
H 3.752 -0.520 -1.507
H -2.758 -3.131 -1.351
C 1.667 -1.935 -2.857
C -1.100 -0.177 1.179
C -0.859 1.287 0.764
H 1.157 -1.381 0.039
C 0.118 1.483 1.953
H 2.120 -1.571 -3.779
H 2.443 0.647 0.731
C -2.068 -1.197 -0.902
O 0.290 3.054 3.729
H 3.848 1.175 -1.036
C 0.017 -0.051 2.241
H -0.332 1.378 -0.183
C -2.194 -2.356 -1.881
H -2.303 -1.369 -3.633
H -0.247 -0.339 3.258
H -2.083 -0.308 1.632
H 0.949 -0.541 1.968
H -1.041 -2.230 0.619
C -0.931 -1.256 0.119
N 1.445 1.941 1.568
H 1.864 2.404 2.370
O 2.870 -0.107 0.265
N -2.868 -2.037 -3.122
H -3.731 -1.552 -2.907
H 1.030 -2.783 -3.105
H 2.363 0.796 -2.940
H -2.026 2.502 4.513
H -1.737 1.926 0.737
H -1.214 -2.782 -2.086
C -0.431 2.292 3.121
H 2.451 -2.278 -2.181
C -1.873 2.104 3.514
F 1.452 1.836 -1.482
H -2.507 2.650 2.815
H 1.352 2.651 0.849
P 0.626 -0.626 -2.098
SMILES: CC(=O)[C@@]1(N)C[C@H]([C@H](N[P@](C)[C@@H](F)CO)C(=O)CN)C1

43
C12H23FN3O3P
C -0.134 0.471 -0.557
H -1.136 4.748 1.635
H 0.393 -4.324 1.000
N 0.496 -1.928 -0.533
C -2.619 -2.946 2.023
O -2.052 1.902 1.335
H 1.160 -1.897 0.232
H -1.201 0.267 -0.464
C 0.143 2.331 0.502
H -0.039 0.426 1.704
H 1.052 2.115 -1.451
C 0.442 0.847 0.825
F -0.393 -2.250 2.324
H 1.284 0.846 -3.318
H -0.053 -0.879 -2.234
O 2.844 -0.522 -0.887
H -2.328 -3.994 2.141
C -1.476 -2.166 1.420
H 1.253 3.445 1.801
C -0.313 -4.383 0.172
C -1.256 2.734 0.950
H -3.478 -2.899 1.355
N 1.094 3.379 0.802
H -1.745 -1.108 1.370
O -3.033 -2.401 3.259
H 3.709 1.307 -3.891
H -1.249 4.607 -0.098
P -0.969 -2.737 -0.275
H 1.519 0.684 0.865
C 2.170 0.284 -3.018
H 0.190 -4.792 -0.702
N 3.332 1.147 -2.968
C 0.073 1.941 -1.001
H -1.130 -5.050 0.443
H 2.250 -0.566 -3.712
C -1.620 4.189 0.836
H 4.047 0.701 -2.408
H -0.694 2.410 -1.616
C 1.931 -0.342 -1.665
H -2.257 -2.352 3.823
H 1.986 3.160 0.377
H -2.698 4.295 0.915
C 0.505 -0.703 -1.310
SMILES: CC(=O)[C@@]1(N)C[C@H]([C@H](N[P@@](C)[C@H](F)CO)C(=O)CN)C1

43
C12H23FN3O3P
C 1.403 -3.367 1.403
C -0.927 0.974 -3.045
O 1.984 -2.747 2.267
H 2.120 -0.929 0.633
C -1.057 0.575 -1.599
H 1.370 -3.676 -1.891
F -0.895 3.494 -0.669
H -1.969 2.618 0.793
H -1.019 1.639 3.087
H -0.920 0.342 0.869
O 0.021 5.220 1.568
H -0.712 -2.803 -0.986
H 0.590 -4.788 2.765
N -2.133 0.656 -3.782
C 0.017 1.956 2.945
N 1.627 -3.936 -0.948
C 0.725 -1.042 -1.046
P 0.442 2.195 1.186
H -2.928 0.761 -3.165
H -1.956 5.124 0.930
H -0.301 -4.658 1.217
H 2.623 -4.121 -0.957
H -1.552 4.323 2.453
H -2.258 1.282 -4.564
H 0.983 1.079 -1.184
C -1.053 3.210 0.709
C 1.325 -2.851 -0.025
H 1.234 -5.487 1.257
H 0.377 5.354 0.686
N 0.010 0.651 0.605
H -0.061 0.468 -3.478
C 1.997 -1.485 -0.294
H 0.187 2.885 3.486
C 0.680 -4.657 1.691
C -1.202 4.518 1.441
H -0.678 2.044 -3.007
H 0.675 1.189 3.350
C 0.226 0.386 -0.805
H 2.932 -1.506 -0.851
H -0.564 -1.872 0.525
O -2.139 0.403 -1.079
H 0.819 -1.214 -2.120
C -0.043 -2.203 -0.373
SMILES: CC(=O)[C@@]1(N)C[C@@H]([C@H](N[P@](C)[C@H](F)CO)C(=O)CN)C1

34
C16H11N5OS
H -3.645 2.189 3.357
H 0.147 3.659 3.911
H 2.640 -2.886 -3.821
C -3.221 0.629 1.134
H 1.021 2.378 1.967
C 0.108 -3.348 -0.033
H 0.177 1.356 -0.335
C -0.431 0.740 0.323
O -1.457 0.205 -0.451
N -0.594 -4.029 0.588
C 2.556 -1.099 -2.604
H -3.923 0.146 1.815
C 3.351 -0.252 -3.405
N 2.374 0.798 -1.139
N 3.617 0.990 -3.089
C 1.470 -3.158 -2.054
C -0.905 1.523 1.516
C 2.074 -0.506 -1.433
H -2.038 -1.176 0.974
C -0.511 3.027 3.329
C -0.023 2.317 2.244
N 3.103 1.503 -1.929
C 2.255 -2.442 -2.914
C -2.238 1.465 1.906
C 0.966 -2.557 -0.869
H -3.134 -0.909 -0.393
N -1.788 2.984 3.726
C -2.483 -0.417 0.325
H -3.800 1.266 0.463
H 3.782 -0.610 -4.333
H 1.211 -4.186 -2.260
C -2.615 2.217 3.020
C 1.260 -1.246 -0.528
S 0.693 -0.572 0.992
SMILES: N#Cc1ccc2cnnnc2c1S[C@H]1OCCc2cnccc21

19
C5H10BNO2
O -2.976 -2.381 -2.060
H -0.162 -2.402 -1.657
H -0.622 -1.043 -2.639
B -2.178 -1.681 -1.209
C 0.027 -0.551 -0.685
C 2.400 0.625 1.476
O -2.689 -1.226 -0.035
C 0.482 0.161 0.181
H -0.262 2.550 0.762
H -3.863 -2.483 -1.711
H 2.683 1.170 2.375
H 3.084 0.897 0.664
H 2.484 -0.441 1.666
N 1.016 0.947 1.149
H 1.092 2.906 1.845
C -0.668 -1.434 -1.621
H -2.016 -0.746 0.460
H 1.371 2.758 0.096
C 0.794 2.373 0.944
SMILES: CN(C)C#CCB(O)O